Reaction enthalpies from bond strengths, calculated (isolated molecules, 298.15 K, bond dissociation enthalpies in kcal/mol, ±0.6 kcal/mol):

FC(F)(F)OCCC[SiH3] + hydrogen chloride (Cl) → FC(F)(F)OCC(Cl)C[SiH3] + hydrogen ([H][H])
Broken: C-H in FC(F)(F)OCCC[SiH3] 97.9, Cl-H in hydrogen chloride (Cl) 103.0
Formed: C-Cl in FC(F)(F)OCC(Cl)C[SiH3] 82.1, H-H in hydrogen ([H][H]) 104.1
ΔH = 200.9 - 186.2 = 14.7 kcal/mol

C#CC1CC(Cc2ccccc2)CO1 + chlorine (ClCl) → hydrogen chloride (Cl) + C#CC1CC(Cc2cccc(Cl)c2)CO1
Broken: H-C in C#CC1CC(Cc2ccccc2)CO1 112.3, Cl-Cl in chlorine (ClCl) 57.8
Formed: H-Cl in hydrogen chloride (Cl) 103.0, C-Cl in C#CC1CC(Cc2cccc(Cl)c2)CO1 96.7
ΔH = 170.1 - 199.7 = -29.6 kcal/mol

CC(C)c1cccc(C(=O)NCC2CC2)c1 + chloromethane (CCl) → CC(=O)NCC1CC1 + CC(C)c1cccc(Cl)c1
Broken: C-C in CC(C)c1cccc(C(=O)NCC2CC2)c1 100.9, C-Cl in chloromethane (CCl) 83.6
Formed: C-C in CC(=O)NCC1CC1 88.0, C-Cl in CC(C)c1cccc(Cl)c1 97.0
ΔH = 184.5 - 185.0 = -0.5 kcal/mol

C=CCNC(=O)C(CBr)OC(C)=O + hydrogen ([H][H]) → C=CCNC(=O)C(O)CBr + acetaldehyde (CC=O)
Broken: O-C in C=CCNC(=O)C(CBr)OC(C)=O 98.1, H-H in hydrogen ([H][H]) 104.1
Formed: O-H in C=CCNC(=O)C(O)CBr 107.5, C-H in acetaldehyde (CC=O) 89.1
ΔH = 202.2 - 196.6 = 5.6 kcal/mol

CN(C)c1cc(C(C)(C)C)ccc1[N+](=O)[O-] + hydrogen chloride (Cl) → CC(C)(C)c1ccc([N+](=O)[O-])c(Cl)c1 + dimethylamine (CNC)
Broken: C-N in CN(C)c1cc(C(C)(C)C)ccc1[N+](=O)[O-] 92.0, Cl-H in hydrogen chloride (Cl) 103.0
Formed: C-Cl in CC(C)(C)c1ccc([N+](=O)[O-])c(Cl)c1 92.4, N-H in dimethylamine (CNC) 93.8
ΔH = 195.0 - 186.2 = 8.8 kcal/mol